Computed vibrations (isolated molecules, harmonic)

N[C@@H]1CN1c1ccc([N+](=O)[O-])cc1, C8H9N3O2:

Vibrational wavenumbers, cm⁻¹: 45, 63, 76, 106, 185, 230, 257, 292, 338, 393, 422, 447, 493, 522, 538, 621, 639, 705, 753, 772, 826, 837, 864, 870, 892, 899, 973, 980, 990, 1028, 1062, 1093, 1120, 1136, 1139, 1155, 1190, 1275, 1289, 1319, 1339, 1350, 1384, 1446, 1460, 1520, 1535, 1579, 1645, 1651, 1669, 3118, 3151, 3195, 3197, 3213, 3233, 3234, 3513, 3602
Zero-point energy: 107.0 kcal/mol
Entropy at 298.15 K (vibrations below 60 cm^-1 counted as 60): 441.3 J/(mol K)
Rotational constants (GHz): 2.722, 0.366, 0.329

C=C(C)c1ccnc(C=O)n1, C8H8N2O:

Vibrational wavenumbers, cm⁻¹: 34, 82, 139, 144, 188, 203, 265, 358, 392, 446, 472, 493, 542, 609, 697, 724, 730, 809, 868, 923, 931, 980, 1004, 1007, 1024, 1025, 1073, 1131, 1182, 1228, 1279, 1365, 1396, 1412, 1421, 1451, 1480, 1482, 1501, 1584, 1625, 1686, 1782, 2981, 3050, 3120, 3144, 3158, 3185, 3222, 3247
Zero-point energy: 91.9 kcal/mol
Entropy at 298.15 K (vibrations below 60 cm^-1 counted as 60): 412.6 J/(mol K)
Rotational constants (GHz): 1.845, 0.863, 0.596

N#C[C@@H](CO)Cc1ccccc1, C10H11NO:

Vibrational wavenumbers, cm⁻¹: 31, 58, 76, 100, 155, 188, 262, 282, 340, 367, 411, 415, 490, 557, 585, 629, 681, 711, 756, 807, 848, 859, 912, 930, 940, 988, 1007, 1019, 1027, 1050, 1091, 1109, 1118, 1173, 1192, 1201, 1234, 1237, 1272, 1331, 1356, 1361, 1372, 1401, 1423, 1489, 1496, 1511, 1535, 1634, 1655, 2286, 3036, 3054, 3056, 3110, 3115, 3165, 3179, 3188, 3198, 3209, 3815
Zero-point energy: 118.8 kcal/mol
Entropy at 298.15 K (vibrations below 60 cm^-1 counted as 60): 441.1 J/(mol K)
Rotational constants (GHz): 2.030, 0.531, 0.470

CC(=O)[C@@]12CCN[C@@]1(F)[C@@H](N)[C@@H]([C@H](CO)c1ccccc1)CC2, C18H25FN2O2:

Vibrational wavenumbers, cm⁻¹: 35, 38, 59, 75, 92, 102, 137, 146, 174, 180, 184, 215, 228, 232, 243, 268, 277, 285, 297, 303, 318, 362, 369, 383, 395, 412, 419, 471, 486, 506, 538, 553, 571, 601, 625, 635, 652, 680, 708, 716, 718, 761, 781, 808, 827, 851, 860, 864, 873, 909, 928, 932, 943, 949, 974, 988, 992, 994, 1008, 1014, 1018, 1034, 1048, 1051, 1067, 1090, 1100, 1106, 1124, 1134, 1148, 1161, 1174, 1195, 1201, 1202, 1205, 1215, 1237, 1245, 1255, 1264, 1277, 1283, 1302, 1310, 1328, 1340, 1349, 1357, 1366, 1377, 1382, 1389, 1393, 1400, 1410, 1426, 1441, 1455, 1477, 1484, 1487, 1494, 1500, 1506, 1516, 1532, 1537, 1629, 1647, 1651, 1749, 2990, 3005, 3020, 3045, 3055, 3056, 3066, 3075, 3085, 3094, 3094, 3105, 3121, 3127, 3133, 3168, 3177, 3186, 3188, 3196, 3208, 3514, 3555, 3602, 3813
Zero-point energy: 259.7 kcal/mol
Entropy at 298.15 K (vibrations below 60 cm^-1 counted as 60): 618.8 J/(mol K)
Rotational constants (GHz): 0.538, 0.160, 0.152

CC(=O)[C@@]12CCN[C@@]1(F)[C@@H](N)[C@H]([C@@H](CO)c1ccccc1)CC2, C18H25FN2O2:

Vibrational wavenumbers, cm⁻¹: 28, 40, 42, 60, 78, 97, 122, 147, 173, 185, 186, 192, 205, 228, 239, 268, 274, 306, 311, 325, 334, 351, 361, 372, 412, 430, 436, 480, 525, 529, 547, 578, 586, 596, 626, 658, 682, 695, 705, 714, 744, 780, 788, 805, 810, 848, 860, 867, 892, 920, 931, 937, 958, 970, 988, 996, 998, 1003, 1004, 1020, 1031, 1048, 1051, 1060, 1078, 1092, 1099, 1116, 1126, 1140, 1155, 1165, 1171, 1187, 1198, 1202, 1208, 1215, 1235, 1252, 1260, 1267, 1284, 1295, 1309, 1312, 1336, 1340, 1347, 1355, 1366, 1371, 1389, 1390, 1396, 1407, 1411, 1424, 1460, 1479, 1482, 1487, 1489, 1494, 1503, 1507, 1512, 1531, 1536, 1628, 1651, 1658, 1762, 2991, 3007, 3035, 3042, 3044, 3048, 3049, 3060, 3081, 3084, 3086, 3092, 3109, 3128, 3142, 3162, 3164, 3178, 3188, 3201, 3209, 3488, 3567, 3576, 3579
Zero-point energy: 259.9 kcal/mol
Entropy at 298.15 K (vibrations below 60 cm^-1 counted as 60): 621.3 J/(mol K)
Rotational constants (GHz): 0.485, 0.171, 0.161

COCCC(=O)O[C@@H](C)CNC(C)=O, C9H17NO4:

Vibrational wavenumbers, cm⁻¹: 39, 56, 65, 82, 92, 99, 111, 123, 138, 175, 220, 232, 245, 270, 283, 309, 339, 401, 432, 466, 498, 529, 599, 615, 630, 716, 733, 840, 862, 874, 899, 943, 978, 998, 1032, 1041, 1062, 1093, 1106, 1143, 1159, 1167, 1179, 1184, 1200, 1241, 1280, 1286, 1292, 1304, 1348, 1374, 1397, 1403, 1416, 1419, 1428, 1468, 1475, 1478, 1482, 1492, 1498, 1501, 1506, 1512, 1527, 1568, 1754, 1788, 3003, 3009, 3046, 3048, 3050, 3065, 3068, 3079, 3112, 3126, 3126, 3136, 3137, 3139, 3144, 3168, 3555
Zero-point energy: 166.6 kcal/mol
Entropy at 298.15 K (vibrations below 60 cm^-1 counted as 60): 536.4 J/(mol K)
Rotational constants (GHz): 0.794, 0.594, 0.420